Calculated deprotonation enthalpies (gas phase, 298.15 K, ±0.5 kcal/mol)

CC1CCN(S(C)(=O)=O)CC1

{"ion_formed": "[CH2-]S(=O)(=O)N1CCC(C)CC1", "atom": "C", "deprotonation_enthalpy_kcal_per_mol": 366.4}

CC1CCN(S)CC1

{"ion_formed": "CC1CCN([S-])CC1", "atom": "S", "deprotonation_enthalpy_kcal_per_mol": 351.1}